Conformers of CC(=O)C/C=C\[C@@H]1C[C@@H]1C(F)F (computed, gas phase, atoms numbered as in the SMILES, hydrogens last, ±0.004 eV):

conformer: shape | relative energy (eV)
1: C1-C2-C4-C5 168°; C2-C4-C5-C6 -127°; C5-C6-C7-C8 147°; C8-C9-C10-F11 -161° | 0.000
2: C1-C2-C4-C5 82°; C2-C4-C5-C6 -107°; C5-C6-C7-C8 -163°; C8-C9-C10-F11 -154° | 0.018
3: C1-C2-C4-C5 157°; C2-C4-C5-C6 99°; C5-C6-C7-C8 -39°; C8-C9-C10-F11 -153° | 0.026
4: C1-C2-C4-C5 77°; C2-C4-C5-C6 85°; C5-C6-C7-C8 166°; C8-C9-C10-F11 88° | 0.034
5: C1-C2-C4-C5 -78°; C2-C4-C5-C6 -74°; C5-C6-C7-C8 -177°; C8-C9-C10-F11 95° | 0.038